# Molecules heated until they break, 1.5 ps at each temperature, computed

SMILES,first breaks at (K),bonds broken,pieces
COC(F)(F)C12C3C4(C#N)C5C3(OPc3ccccc3)C1(c1ccccc1)C5(C(N)(F)F)C42OONC(C)(C)C,1000,C–C and O–O,C24H18F4N2O3P and C4H10NO
O=C(N=NB1NBN(OC23CC(CS)(C2)C3)BN1)NC12CC3CC(CC(C3)C1)C2,3200,"B–N, 2 C–C, C–N and N–H","C11H15NO, C6H14B3N3OS and N2"
CC(C)(C(=O)O)C(CC(F)(F)NC1CCCCC1)C12CC(C34CC(C(C)(F)F)(C3)C4)(C1)C2,3200,"3 C–C, C–F, C–H and C–N","C15H19F3N, C6H10, C4H7O2 and HF"
NSSPSSC12CC3CC(C1)CC(SSPSSN)(C3)C2,3200,"C–C, C–S, P–H and S–S","C10H14PS3, PH3NS4 and H3NS"
N#CC(=O)SSP[Si]1(PSSC(=O)C#N)O[SiH2]O[SiH2]O1,3200,"C–C, C–S, 2 P–S and 2 P–Si","Si3H4O3, C2HNOPS2, HP, S2, CO (carbon monoxide) and CN"
BrPC12CC(PBr)(C1)C2,4000,4 C–C and 2 C–P,"C4H4, 2 PHBr and CH2"
O=COOC(P)(Cc1ccccc1)[SiH2][SiH3],1800,"C–H, C–Si and O–O","C8H9OP, H5Si2, CO2 and H"
CC(C)(NNc1ccc2c(c1)C1(NNC(C)(C)C(F)F)c3ccccc3C2(NNC(C)(C)C(F)F)c2ccc(NNC(C)(C)C(F)F)cc21)C(F)F,4000,"5 C–C, C–F, 2 C–N and 3 N–N","C14H10N3, C4H7F2, C3H7N, 2 C3H5F2N, C6H3 and 4 other small pieces"
O=C(O)NC(=O)C1CC(C(=O)NC(=O)O)CC(C(=O)NC(=O)O)C1,4000,"3 C–C, 4 C–H, 2 C–N and 2 O–H","C8H7NO3, CH3NO2, CH2NO2, 2 CO and 3 H"
O=C(Br)/N=N/ONO/N=N/C(=O)Br,1800,"2 Br–C, 2 C–N and 2 N–O","HNO2, 2 CO, 2 N2 (nitrogen) and 2 Br"
COB1NBN(OC)B(OC)N1,4000,C–O,C2H9B3N3O3 and CH3
CNC(=O)C12c3ccccc3C(C(=O)OCS)(c3ccccc31)c1ccc(OC(C)(C)C)cc12,4000,"2 C~C, 2 C–C, 2 C–H and 2 C–O","C21H14NO, C4H9, CH3S, CO2, CO and H"